Electron affinities of radicals (calculated, isolated molecules, 298.15 K, ±0.5 kcal/mol)

| radical | anion | electron affinity (kcal/mol) |
| --- | --- | --- |
| COC(=O)[C]1COC(SC)C1 | COC(=O)[C-]1COC(SC)C1 | 39.5 |
| COC(=O)[C]1COC([N+](=O)[O-])C1 | COC(=O)[C-]1COC([N+](=O)[O-])C1 | 49.2 |